Conformers, computed (isolated molecules, atoms numbered as in the SMILES, hydrogens last, ±0.4 kJ/mol):

C=C[C@@H](F)OC/C=C\OC(C)=O

{"conformer": "1", "shape": "C1-C2-C3-F4 115°; C2-C3-O5-C6 173°; C3-O5-C6-C7 -72°; O5-C6-C7-C8 113°; C7-C8-O9-C10 -176°", "delta_e_kj_per_mol": 0.00}
{"conformer": "2", "shape": "C1-C2-C3-F4 116°; C2-C3-O5-C6 174°; C3-O5-C6-C7 -70°; O5-C6-C7-C8 108°; C7-C8-O9-C10 -170°", "delta_e_kj_per_mol": 0.07}
{"conformer": "3", "shape": "C1-C2-C3-F4 5°; C2-C3-O5-C6 171°; C3-O5-C6-C7 -72°; O5-C6-C7-C8 115°; C7-C8-O9-C10 178°", "delta_e_kj_per_mol": 1.76}
{"conformer": "4", "shape": "C1-C2-C3-F4 114°; C2-C3-O5-C6 174°; C3-O5-C6-C7 -176°; O5-C6-C7-C8 134°; C7-C8-O9-C10 -177°", "delta_e_kj_per_mol": 4.13}

CC(=O)C(=O)CCC#N

{"conformer": "1", "shape": "C1-C2-C4-O5 1°; C2-C4-C6-C7 180°; C4-C6-C7-C8 180°", "delta_e_kj_per_mol": 0.00}
{"conformer": "2", "shape": "C1-C2-C4-O5 -5°; C2-C4-C6-C7 -170°; C4-C6-C7-C8 68°", "delta_e_kj_per_mol": 1.25}
{"conformer": "3", "shape": "C1-C2-C4-O5 19°; C2-C4-C6-C7 52°; C4-C6-C7-C8 47°", "delta_e_kj_per_mol": 5.93}
{"conformer": "4", "shape": "C1-C2-C4-O5 4°; C2-C4-C6-C7 -76°; C4-C6-C7-C8 -179°", "delta_e_kj_per_mol": 7.23}

CP(C)C[C@@H](O)[C@@H](O)[S@@](C)=O

{"conformer": "1", "shape": "C1-P2-C4-C5 -83°; P2-C4-C5-O6 67°; C4-C5-O6-H21 67°; C4-C5-C7-O8 -174°; C5-C7-O8-H23 32°; hydrogen bond O6-H···O11 1.91 Å; hydrogen bond O8-H···O6 2.07 Å", "delta_e_kj_per_mol": 0.00}
{"conformer": "2", "shape": "C1-P2-C4-C5 -174°; P2-C4-C5-O6 64°; C4-C5-O6-H21 -50°; C4-C5-C7-O8 57°; C5-C7-O8-H23 90°; hydrogen bond O8-H···O11 1.88 Å", "delta_e_kj_per_mol": 3.59}
{"conformer": "3", "shape": "C1-P2-C4-C5 85°; P2-C4-C5-O6 63°; C4-C5-O6-H21 -50°; C4-C5-C7-O8 63°; C5-C7-O8-H23 151°; hydrogen bond O8-H···O11 1.94 Å", "delta_e_kj_per_mol": 3.84}
{"conformer": "4", "shape": "C1-P2-C4-C5 178°; P2-C4-C5-O6 69°; C4-C5-O6-H21 65°; C4-C5-C7-O8 -174°; C5-C7-O8-H23 32°; hydrogen bond O6-H···O11 1.94 Å; hydrogen bond O8-H···O6 2.07 Å", "delta_e_kj_per_mol": 6.31}
{"conformer": "5", "shape": "C1-P2-C4-C5 90°; P2-C4-C5-O6 -55°; C4-C5-O6-H21 -170°; C4-C5-C7-O8 59°; C5-C7-O8-H23 87°; hydrogen bond O8-H···O11 1.94 Å", "delta_e_kj_per_mol": 7.02}